## Calculated conformers of CO[C@@H]1C[C@@]2(C)O[C@@]12C[C@@H](CN)[N+](=O)[O-] (isolated molecules, atoms numbered as in the SMILES, hydrogens last, from a machine-learned potential, ±0.4 kJ/mol)

conformer: shape | ΔE (kJ/mol)
1: C1-O2-C3-C4 -79°; O7-C8-C9-C10 62°; C8-C9-C10-C11 62°; C9-C10-C11-N12 51°; C10-C11-N12-H30 59°; hydrogen bond N12-H···O2 2.23 Å | 0.0
2: C1-O2-C3-C4 -79°; O7-C8-C9-C10 -163°; C8-C9-C10-C11 59°; C9-C10-C11-N12 175°; C10-C11-N12-H30 161° | 5.8
3: C1-O2-C3-C4 -78°; O7-C8-C9-C10 58°; C8-C9-C10-C11 64°; C9-C10-C11-N12 177°; C10-C11-N12-H30 -81° | 6.1
4: C1-O2-C3-C4 -78°; O7-C8-C9-C10 -168°; C8-C9-C10-C11 62°; C9-C10-C11-N12 -180°; C10-C11-N12-H30 76° | 9.6
5: C1-O2-C3-C4 -78°; O7-C8-C9-C10 -174°; C8-C9-C10-C11 75°; C9-C10-C11-N12 -67°; C10-C11-N12-H30 -53° | 13.4